## Computed bond dissociation enthalpy by substituent (gas phase, 298.15 K, ±0.5 kcal/mol)

| substituent | molecule | product | bond dissociation enthalpy (kcal/mol) |
| --- | --- | --- | --- |
| vinyl | C=CC1CCCCC1 | C=C[C]1CCCCC1 + [H] | 83.7 |
| amino | NC1CCCCC1 | N[C]1CCCCC1 + [H] | 91.2 |
| carbamoyl | NC(=O)C1CCCCC1 | NC(=O)[C]1CCCCC1 + [H] | 92.3 |
| ethyl | CCC1CCCCC1 | CC[C]1CCCCC1 + [H] | 97.3 |
| bromo | BrC1CCCCC1 | Br[C]1CCCCC1 + [H] | 97.6 |